Conformers (computed, gas phase, atoms numbered as in the SMILES, hydrogens last, ±0.4 kJ/mol)

CCc1ccnc(NC(=O)[C@@]23CCC[C@@H](C)C[C@H]2C[C@H]3OC)n1

conformer: shape, ΔE (kJ/mol)
1: C1-C2-C3-C4 -118°; N6-C7-N8-C9 150°; C7-N8-C9-O10 -7°; N8-C9-C11-C12 150°; C19-C20-O21-C22 -71°; hydrogen bond N8-H···O21 1.89 Å, 0.00
2: C1-C2-C3-C4 126°; N6-C7-N8-C9 146°; C7-N8-C9-O10 -8°; N8-C9-C11-C12 159°; C19-C20-O21-C22 175°; hydrogen bond N8-H···O21 1.92 Å, 5.41
3: C1-C2-C3-C4 -112°; N6-C7-N8-C9 35°; C7-N8-C9-O10 3°; N8-C9-C11-C12 72°; C19-C20-O21-C22 -71°; hydrogen bond N8-H···O21 1.94 Å, 6.79
4: C1-C2-C3-C4 -111°; N6-C7-N8-C9 35°; C7-N8-C9-O10 4°; N8-C9-C11-C12 66°; C19-C20-O21-C22 -71°; hydrogen bond N8-H···O21 2.04 Å, 9.45
5: C1-C2-C3-C4 100°; N6-C7-N8-C9 37°; C7-N8-C9-O10 2°; N8-C9-C11-C12 58°; C19-C20-O21-C22 -71°; hydrogen bond N8-H···O21 2.21 Å, 9.83

CCc1ccnc(O)c1CS[C@@H]1CC[C@@H]1SC

1: C1-C2-C3-C4 92°; N6-C7-O8-H25 -2°; C7-C9-C10-S11 98°; C9-C10-S11-C12 -73°; C10-S11-C12-C13 -152°, 0.00
2: C1-C2-C3-C4 90°; N6-C7-O8-H25 0°; C7-C9-C10-S11 73°; C9-C10-S11-C12 45°; C10-S11-C12-C13 179°, 6.31
3: C1-C2-C3-C4 -71°; N6-C7-O8-H25 -1°; C7-C9-C10-S11 107°; C9-C10-S11-C12 -62°; C10-S11-C12-C13 -79°, 8.06
4: C1-C2-C3-C4 90°; N6-C7-O8-H25 -2°; C7-C9-C10-S11 104°; C9-C10-S11-C12 -67°; C10-S11-C12-C13 -76°, 8.45

CCc1ccnc(O[C@@H]2[C@@H](C)[C@H](C(F)F)CC[C@@H]3CCN[C@H]32)c1

1: C1-C2-C3-C4 -82°; N6-C7-O8-C9 13°; C7-O8-C9-C10 -117°; C10-C12-C13-F14 -64°, 0.00
2: C1-C2-C3-C4 83°; N6-C7-O8-C9 13°; C7-O8-C9-C10 -119°; C10-C12-C13-F14 -65°, 0.03
3: C1-C2-C3-C4 75°; N6-C7-O8-C9 4°; C7-O8-C9-C10 -104°; C10-C12-C13-F14 -67°, 6.97
4: C1-C2-C3-C4 -88°; N6-C7-O8-C9 -2°; C7-O8-C9-C10 -136°; C10-C12-C13-F14 175°, 10.55
5: C1-C2-C3-C4 98°; N6-C7-O8-C9 147°; C7-O8-C9-C10 -119°; C10-C12-C13-F14 -64°, 12.78

CCc1ccnc(O[C@@H]2[C@@H](C)[C@H](C(F)F)CC[C@H]3CCN[C@@H]32)c1

1: C1-C2-C3-C4 88°; N6-C7-O8-C9 -7°; C7-O8-C9-C10 -76°; C10-C12-C13-F14 173°, 0.00
2: C1-C2-C3-C4 -79°; N6-C7-O8-C9 1°; C7-O8-C9-C10 -81°; C10-C12-C13-F14 170°, 2.81
3: C1-C2-C3-C4 -74°; N6-C7-O8-C9 9°; C7-O8-C9-C10 -146°; C10-C12-C13-F14 -173°, 7.64
4: C1-C2-C3-C4 77°; N6-C7-O8-C9 12°; C7-O8-C9-C10 -132°; C10-C12-C13-F14 168°, 7.75
5: C1-C2-C3-C4 84°; N6-C7-O8-C9 6°; C7-O8-C9-C10 -116°; C10-C12-C13-F14 67°, 9.89

CCc1ccnc2ccccc12

1: C1-C2-C3-C4 99°, 0.00
2: C1-C2-C3-C4 0°, 1.02

CCc1ccncc1/C=C/Nc1nnnn1C(C)(C)C(C)C

1: C1-C2-C3-C4 95°; C7-C8-C9-C10 35°; C9-C10-N11-C12 -4°; C10-N11-C12-N13 2°; N15-N16-C17-C18 -128°, 0.00
2: C1-C2-C3-C4 2°; C7-C8-C9-C10 -30°; C9-C10-N11-C12 -169°; C10-N11-C12-N13 -2°; N15-N16-C17-C18 53°, 3.62
3: C1-C2-C3-C4 94°; C7-C8-C9-C10 30°; C9-C10-N11-C12 165°; C10-N11-C12-N13 3°; N15-N16-C17-C18 29°, 4.17
4: C1-C2-C3-C4 -102°; C7-C8-C9-C10 33°; C9-C10-N11-C12 -5°; C10-N11-C12-N13 -1°; N15-N16-C17-C18 95°, 5.60
5: C1-C2-C3-C4 104°; C7-C8-C9-C10 134°; C9-C10-N11-C12 174°; C10-N11-C12-N13 6°; N15-N16-C17-C18 36°, 11.04